# Conformers (computed, gas phase, atoms numbered as in the SMILES, hydrogens last, ±0.1 kcal/mol)

## N#CCNC(=O)N[SiH3]

| conformer | shape | energy above the lowest (kcal/mol) |
| --- | --- | --- |
| 1 | C2-C3-N4-C5 89°; C3-N4-C5-O6 13°; N4-C5-N7-Si8 -178° | 0.00 |
| 2 | C2-C3-N4-C5 -172°; C3-N4-C5-O6 10°; N4-C5-N7-Si8 -178° | 0.44 |
| 3 | C2-C3-N4-C5 83°; C3-N4-C5-O6 10°; N4-C5-N7-Si8 -18° | 1.67 |
| 4 | C2-C3-N4-C5 79°; C3-N4-C5-O6 157°; N4-C5-N7-Si8 -178° | 2.29 |
| 5 | C2-C3-N4-C5 -65°; C3-N4-C5-O6 172°; N4-C5-N7-Si8 179° | 2.48 |

## N#CCNC(=O)Nc1ccc(Cl)cc1

| conformer | shape | energy above the lowest (kcal/mol) |
| --- | --- | --- |
| 1 | C2-C3-N4-C5 -81°; C3-N4-C5-O6 -12°; N4-C5-N7-C8 178°; C5-N7-C8-C9 -168° | 0.00 |
| 2 | C2-C3-N4-C5 -80°; C3-N4-C5-O6 -13°; N4-C5-N7-C8 -6°; C5-N7-C8-C9 57° | 0.20 |
| 3 | C2-C3-N4-C5 177°; C3-N4-C5-O6 -9°; N4-C5-N7-C8 180°; C5-N7-C8-C9 12° | 0.41 |
| 4 | C2-C3-N4-C5 161°; C3-N4-C5-O6 -8°; N4-C5-N7-C8 -3°; C5-N7-C8-C9 -130° | 0.50 |

## N#CCNC(=O)Nc1ccc(N)cc1

| conformer | shape | energy above the lowest (kcal/mol) |
| --- | --- | --- |
| 1 | C2-C3-N4-C5 -92°; C3-N4-C5-O6 -16°; N4-C5-N7-C8 -2°; C5-N7-C8-C9 -72°; C10-C11-N12-H21 -157° | 0.00 |
| 2 | C2-C3-N4-C5 -85°; C3-N4-C5-O6 -15°; N4-C5-N7-C8 -10°; C5-N7-C8-C9 -105°; C10-C11-N12-H21 -26° | 0.06 |
| 3 | C2-C3-N4-C5 -80°; C3-N4-C5-O6 -13°; N4-C5-N7-C8 177°; C5-N7-C8-C9 -165°; C10-C11-N12-H21 156° | 1.49 |
| 4 | C2-C3-N4-C5 83°; C3-N4-C5-O6 14°; N4-C5-N7-C8 -178°; C5-N7-C8-C9 -176°; C10-C11-N12-H21 157° | 1.54 |
| 5 | C2-C3-N4-C5 173°; C3-N4-C5-O6 -10°; N4-C5-N7-C8 178°; C5-N7-C8-C9 14°; C10-C11-N12-H21 -27° | 1.86 |

## N#CCNC(=O)Nc1ccccc1

| conformer | shape | energy above the lowest (kcal/mol) |
| --- | --- | --- |
| 1 | C2-C3-N4-C5 -81°; C3-N4-C5-O6 -13°; N4-C5-N7-C8 -7°; C5-N7-C8-C9 -125° | 0.00 |
| 2 | C2-C3-N4-C5 -95°; C3-N4-C5-O6 -15°; N4-C5-N7-C8 1°; C5-N7-C8-C9 -64° | 0.11 |
| 3 | C2-C3-N4-C5 82°; C3-N4-C5-O6 12°; N4-C5-N7-C8 -178°; C5-N7-C8-C9 -13° | 0.27 |
| 4 | C2-C3-N4-C5 -161°; C3-N4-C5-O6 9°; N4-C5-N7-C8 6°; C5-N7-C8-C9 128° | 0.28 |
| 5 | C2-C3-N4-C5 178°; C3-N4-C5-O6 -9°; N4-C5-N7-C8 -180°; C5-N7-C8-C9 -170° | 0.66 |

## N#CCNC(=O)Nc1ccco1

| conformer | shape | energy above the lowest (kcal/mol) |
| --- | --- | --- |
| 1 | C2-C3-N4-C5 -99°; C3-N4-C5-O6 -13°; N4-C5-N7-C8 8°; C5-N7-C8-C9 -86° | 0.00 |
| 2 | C2-C3-N4-C5 -93°; C3-N4-C5-O6 -12°; N4-C5-N7-C8 -16°; C5-N7-C8-C9 87° | 0.27 |
| 3 | C2-C3-N4-C5 81°; C3-N4-C5-O6 12°; N4-C5-N7-C8 -176°; C5-N7-C8-C9 -6° | 1.47 |
| 4 | C2-C3-N4-C5 -86°; C3-N4-C5-O6 -11°; N4-C5-N7-C8 -3°; C5-N7-C8-C9 178° | 1.49 |
| 5 | C2-C3-N4-C5 -176°; C3-N4-C5-O6 9°; N4-C5-N7-C8 -177°; C5-N7-C8-C9 -4° | 1.86 |

## N#CNC(=O)NC(F)(F)F

| conformer | shape | energy above the lowest (kcal/mol) |
| --- | --- | --- |
| 1 | C2-N3-C4-O5 180°; N3-C4-N6-C7 180°; C4-N6-C7-F8 61° | 0.00 |
| 2 | C2-N3-C4-O5 -2°; N3-C4-N6-C7 -27°; C4-N6-C7-F8 -175° | 2.05 |
| 3 | C2-N3-C4-O5 -1°; N3-C4-N6-C7 175°; C4-N6-C7-F8 -59° | 4.21 |
| 4 | C2-N3-C4-O5 -142°; N3-C4-N6-C7 55°; C4-N6-C7-F8 -72° | 5.82 |